Conformers, calculated (isolated molecules, atoms numbered as in the SMILES, hydrogens last, from a machine-learned potential, ±0.4 kJ/mol)

CN[C@@]1(NC(=O)Nc2cccc(CN)c2)CCC[C@]1(Cl)C(N)=O:

conformer: shape, ΔE (kJ/mol)
- 1: C1-N2-C3-N4 48°; N2-C3-N4-C5 51°; C3-N4-C5-O6 11°; N4-C5-N7-C8 -178°; C5-N7-C8-C9 -10°; hydrogen bond N4-H···O23 1.86 Å, 0.0
- 2: C1-N2-C3-N4 -53°; N2-C3-N4-C5 -55°; C3-N4-C5-O6 8°; N4-C5-N7-C8 179°; C5-N7-C8-C9 -7°, 9.7
- 3: C1-N2-C3-N4 -132°; N2-C3-N4-C5 63°; C3-N4-C5-O6 2°; N4-C5-N7-C8 178°; C5-N7-C8-C9 -6°; hydrogen bond N4-H···O23 1.90 Å, 10.3
- 4: C1-N2-C3-N4 -140°; N2-C3-N4-C5 66°; C3-N4-C5-O6 -12°; N4-C5-N7-C8 -16°; C5-N7-C8-C9 60°; hydrogen bond N2-H···O6 2.28 Å; hydrogen bond N22-H···N2 2.21 Å, 12.6
- 5: C1-N2-C3-N4 -65°; N2-C3-N4-C5 87°; C3-N4-C5-O6 14°; N4-C5-N7-C8 -177°; C5-N7-C8-C9 -8°; hydrogen bond N4-H···O23 1.92 Å, 18.3

CN(C)[C@@H](C#N)C[C@@H]1CO1:

- 1: C1-N2-C4-C5 69°; N2-C4-C7-C8 60°; C4-C7-C8-C9 139°, 0.0
- 2: C1-N2-C4-C5 66°; N2-C4-C7-C8 56°; C4-C7-C8-C9 -106°, 4.9
- 3: C1-N2-C4-C5 65°; N2-C4-C7-C8 170°; C4-C7-C8-C9 -91°, 5.2
- 4: C1-N2-C4-C5 64°; N2-C4-C7-C8 162°; C4-C7-C8-C9 150°, 9.3
- 5: C1-N2-C4-C5 180°; N2-C4-C7-C8 -55°; C4-C7-C8-C9 -94°, 10.4